## Computed conformers (isolated molecules, atoms numbered as in the SMILES, hydrogens last, ±0.4 kJ/mol)

### O=C(NC1CCCC1)N[C@H]1C[C@@H]2CCN[C@@H]2C1

| conformer | shape | energy above the lowest (kJ/mol) |
| --- | --- | --- |
| 1 | O1-C2-N3-C4 12°; C2-N3-C4-C5 -177°; O1-C2-N9-C10 11°; C2-N9-C10-C11 75° | 0.00 |
| 2 | O1-C2-N3-C4 -8°; C2-N3-C4-C5 -170°; O1-C2-N9-C10 -166°; C2-N9-C10-C11 152° | 1.19 |
| 3 | O1-C2-N3-C4 -12°; C2-N3-C4-C5 165°; O1-C2-N9-C10 -158°; C2-N9-C10-C11 67° | 1.82 |
| 4 | O1-C2-N3-C4 -10°; C2-N3-C4-C5 80°; O1-C2-N9-C10 -12°; C2-N9-C10-C11 166° | 2.03 |
| 5 | O1-C2-N3-C4 -156°; C2-N3-C4-C5 174°; O1-C2-N9-C10 -10°; C2-N9-C10-C11 168° | 4.99 |

### N[C@H](Br)CCc1ccc(F)cc1

| conformer | shape | energy above the lowest (kJ/mol) |
| --- | --- | --- |
| 1 | H13-N1-C2-Br3 -59°; N1-C2-C4-C5 -175°; C2-C4-C5-C6 56°; C4-C5-C6-C7 -106° | 0.00 |
| 2 | H13-N1-C2-Br3 -59°; N1-C2-C4-C5 71°; C2-C4-C5-C6 -60°; C4-C5-C6-C7 -70° | 4.04 |
| 3 | H13-N1-C2-Br3 -57°; N1-C2-C4-C5 -174°; C2-C4-C5-C6 175°; C4-C5-C6-C7 88° | 4.62 |
| 4 | H13-N1-C2-Br3 -56°; N1-C2-C4-C5 -58°; C2-C4-C5-C6 85°; C4-C5-C6-C7 -114° | 10.22 |
| 5 | H13-N1-C2-Br3 -60°; N1-C2-C4-C5 44°; C2-C4-C5-C6 66°; C4-C5-C6-C7 -114° | 15.28 |

### CP(C)[C@]1(S(=O)(=O)NCCCc2nnon2)CCNCN1

| conformer | shape | energy above the lowest (kJ/mol) |
| --- | --- | --- |
| 1 | C1-P2-C4-S5 -176°; P2-C4-S5-O6 178°; C4-S5-N8-C9 -104°; S5-N8-C9-C10 -79°; N8-C9-C10-C11 171°; P2 on C4 equatorial; S5 on C4 axial | 0.00 |
| 2 | C1-P2-C4-S5 -78°; P2-C4-S5-O6 -154°; C4-S5-N8-C9 -71°; S5-N8-C9-C10 -152°; N8-C9-C10-C11 -178°; P2 on C4 equatorial; S5 on C4 axial | 3.74 |
| 3 | C1-P2-C4-S5 85°; P2-C4-S5-O6 -52°; C4-S5-N8-C9 90°; S5-N8-C9-C10 117°; N8-C9-C10-C11 -62°; P2 on C4 equatorial; S5 on C4 axial | 7.26 |
| 4 | C1-P2-C4-S5 -83°; P2-C4-S5-O6 54°; C4-S5-N8-C9 74°; S5-N8-C9-C10 55°; N8-C9-C10-C11 54°; P2 on C4 equatorial; S5 on C4 axial | 9.19 |
| 5 | C1-P2-C4-S5 -163°; P2-C4-S5-O6 -32°; C4-S5-N8-C9 113°; S5-N8-C9-C10 173°; N8-C9-C10-C11 65°; P2 on C4 equatorial; S5 on C4 axial | 14.59 |

### N[C@H](CCc1ccccc1)C1CCC1

| conformer | shape | energy above the lowest (kJ/mol) |
| --- | --- | --- |
| 1 | H15-N1-C2-C3 -71°; N1-C2-C3-C4 62°; C2-C3-C4-C5 58°; C3-C4-C5-C6 -111°; N1-C2-C11-C12 -172° | 0.00 |
| 2 | H15-N1-C2-C3 -67°; N1-C2-C3-C4 63°; C2-C3-C4-C5 176°; C3-C4-C5-C6 84°; N1-C2-C11-C12 -67° | 1.64 |
| 3 | H15-N1-C2-C3 -177°; N1-C2-C3-C4 59°; C2-C3-C4-C5 61°; C3-C4-C5-C6 80°; N1-C2-C11-C12 57° | 2.39 |
| 4 | H15-N1-C2-C3 -64°; N1-C2-C3-C4 -63°; C2-C3-C4-C5 -85°; C3-C4-C5-C6 -61°; N1-C2-C11-C12 -176° | 4.12 |
| 5 | H15-N1-C2-C3 174°; N1-C2-C3-C4 64°; C2-C3-C4-C5 59°; C3-C4-C5-C6 -113°; N1-C2-C11-C12 -167° | 5.00 |

### CC(=O)C[C@H](CN)Cc1ccccc1

| conformer | shape | energy above the lowest (kJ/mol) |
| --- | --- | --- |
| 1 | C1-C2-C4-C5 149°; C2-C4-C5-C6 -79°; C4-C5-C6-N7 49°; C5-C6-N7-H23 179°; C4-C5-C8-C9 -64° | 0.00 |
| 2 | C1-C2-C4-C5 -175°; C2-C4-C5-C6 -162°; C4-C5-C6-N7 63°; C5-C6-N7-H23 -174°; C4-C5-C8-C9 -168° | 2.28 |
| 3 | C1-C2-C4-C5 165°; C2-C4-C5-C6 -72°; C4-C5-C6-N7 175°; C5-C6-N7-H23 177°; C4-C5-C8-C9 62° | 4.77 |
| 4 | C1-C2-C4-C5 -150°; C2-C4-C5-C6 52°; C4-C5-C6-N7 49°; C5-C6-N7-H23 68°; C4-C5-C8-C9 -55° | 4.79 |
| 5 | C1-C2-C4-C5 171°; C2-C4-C5-C6 -73°; C4-C5-C6-N7 170°; C5-C6-N7-H23 59°; C4-C5-C8-C9 -62° | 6.92 |

### FC(F)(F)[C@H]1Cc2c(ccnc2/N=N/c2ccc3nnoc3c2)O1

| conformer | shape | energy above the lowest (kJ/mol) |
| --- | --- | --- |
| 1 | F1-C2-C5-C6 -56°; N11-C12-N13-N14 173°; N13-N14-C15-C16 0° | 0.00 |
| 2 | F1-C2-C5-C6 64°; N11-C12-N13-N14 172°; N13-N14-C15-C16 -177° | 1.07 |
| 3 | F1-C2-C5-C6 -56°; N11-C12-N13-N14 -23°; N13-N14-C15-C16 -4° | 7.59 |
| 4 | F1-C2-C5-C6 64°; N11-C12-N13-N14 25°; N13-N14-C15-C16 -168° | 8.01 |